**Calculated geometry of C#C[C@H](O)CC(=O)C[Si](C)(C)C, C9H16O2Si (isolated molecules, Å, at the energy minimum)**

28
C9H16O2Si
C 1.77 -3.36 -1.45
Si -0.97 1.57 0.39
H -2.88 0.63 -0.86
C -1.81 0.42 -0.82
H -0.66 4.02 0.54
H 1.32 1.78 1.24
H 2.30 -2.75 0.47
H 2.24 -4.52 -3.34
H -2.71 1.43 2.14
O 1.08 -0.75 1.75
H -1.70 -0.63 -0.53
C -1.63 1.30 2.11
C 1.44 -1.09 -0.58
H -1.19 2.01 2.81
H 1.34 1.54 -0.53
H 0.21 -2.59 1.16
H -0.80 3.50 -1.15
H 0.66 -0.91 -1.33
O 0.26 -3.02 0.30
C 1.15 -0.25 0.64
C 2.02 -3.97 -2.46
C 1.49 -2.58 -0.25
H -2.24 3.62 -0.14
H 2.38 -0.76 -1.02
C -1.18 3.34 -0.14
C 0.90 1.20 0.41
H -1.39 0.30 2.47
H -1.41 0.53 -1.83

Rotational constants (GHz): 1.539, 0.391, 0.372